## Bond lengths and angles, calculated (isolated molecules, atoms numbered as in the SMILES, hydrogens last)

### O=C(O)C[C@@H](Cl)[C@@H]1CCCN1

bond: length (Å)
O1=C2: 1.206
C2-O3: 1.343
C2-C4: 1.505
C4-C5: 1.524
C5-Cl6: 1.799
C5-C7: 1.527
C7-C8: 1.541
C8-C9: 1.530
C9-C10: 1.519
C10-N11: 1.462
N11-C7: 1.469
O3-H12: 0.966
C4-H13: 1.086
C4-H14: 1.090
C5-H15: 1.089
C7-H16: 1.091
C8-H17: 1.089
C8-H18: 1.088
C9-H19: 1.088
C9-H20: 1.090
C10-H21: 1.097
C10-H22: 1.089
N11-H23: 1.010

angle: value (degrees)
O1-C2-O3: 122.5
O1-C2-C4: 124.7
O3-C2-C4: 112.7
C2-C4-C5: 113.1
C4-C5-Cl6: 109.5
C4-C5-C7: 115.0
Cl6-C5-C7: 108.8
C5-C7-C8: 112.4
C5-C7-N11: 108.6
C8-C7-N11: 105.0
C7-C8-C9: 104.2
C8-C9-C10: 101.9
C9-C10-N11: 101.9
C10-N11-C7: 108.4

### F[C@@](S)(OCCl)[C@@]1(Cl)CCSC1

bond: length (Å)
F1-C2: 1.386
C2-S3: 1.821
C2-O4: 1.375
O4-C5: 1.399
C5-Cl6: 1.782
C2-C7: 1.539
C7-Cl8: 1.793
C7-C9: 1.527
C9-C10: 1.519
C10-S11: 1.822
S11-C12: 1.821
C12-C7: 1.525
S3-H13: 1.338
C5-H14: 1.082
C5-H15: 1.084
C9-H16: 1.087
C9-H17: 1.091
C10-H18: 1.087
C10-H19: 1.087
C12-H20: 1.085
C12-H21: 1.088

angle: value (degrees)
F1-C2-S3: 102.9
F1-C2-O4: 108.4
F1-C2-C7: 107.1
S3-C2-O4: 115.9
S3-C2-C7: 114.9
O4-C2-C7: 107.1
C2-O4-C5: 117.6
O4-C5-Cl6: 111.1
C2-C7-Cl8: 107.9
C2-C7-C9: 112.0
C2-C7-C12: 112.1
Cl8-C7-C9: 108.8
Cl8-C7-C12: 109.3
C9-C7-C12: 106.7